Molecules relaxed and distorted: calculated positions (pm); atoms in the order of the SMILES, hydrogens last

COC(=O)[C@H](Cl)CBr:

76 zJ higher:
atom x y z
C1 -193.5 -18.0 165.0
O2 -127.6 36.7 49.7
C3 -18.6 -29.9 12.4
O4 22.3 -118.9 63.7
C5 42.2 31.2 -112.6
Cl6 -22.2 -60.4 -252.3
C7 192.3 19.1 -112.9
Br8 264.3 135.1 25.3
H9 -279.0 46.1 182.5
H10 -224.9 -120.0 144.9
H11 -126.0 -16.9 250.2
H12 9.4 133.8 -124.5
H13 223.2 -82.0 -88.9
H14 234.4 52.0 -207.1

Relaxed:
atom x y z
C1 -193.5 -18.0 165.0
O2 -127.6 36.7 49.7
C3 -18.6 -29.9 12.4
O4 25.9 -126.6 68.2
C5 42.2 31.2 -112.6
Cl6 -22.2 -60.4 -252.3
C7 192.3 19.1 -112.9
Br8 264.3 135.1 25.3
H9 -279.0 46.1 182.5
H10 -224.9 -120.0 144.9
H11 -126.0 -16.9 250.2
H12 9.4 133.8 -124.5
H13 223.2 -82.0 -88.9
H14 234.4 52.0 -207.1

CC(=O)O/C=C/C=C/C=C/C(F)(F)F:

287 zJ higher:
atom x y z
C1 -217.5 -386.3 -336.1
C2 -220.0 -316.0 -213.9
O3 -286.7 -347.9 -111.2
O4 -119.9 -228.9 -202.7
C5 -105.0 -153.3 -85.4
C6 -9.7 -53.5 -80.0
C7 6.0 26.7 34.6
C8 98.5 119.1 61.8
C9 114.5 204.9 172.8
C10 203.7 295.7 182.0
C11 226.8 385.7 307.2
F12 203.3 513.1 292.4
F13 344.6 364.2 360.7
F14 133.1 336.6 408.3
H15 -298.0 -465.3 -335.6
H16 -227.9 -317.7 -424.1
H17 -122.7 -429.3 -355.6
H18 -176.1 -181.9 -15.7
H19 48.1 -33.1 -163.9
H20 -62.6 0.2 129.0
H21 163.9 144.3 -26.9
H22 52.8 174.3 265.5
H23 271.1 327.2 113.0

Relaxed:
atom x y z
C1 -215.3 -385.2 -339.2
C2 -215.2 -318.0 -205.6
O3 -287.3 -342.8 -113.1
O4 -118.9 -221.1 -202.2
C5 -106.3 -149.8 -85.6
C6 -14.2 -53.4 -77.3
C7 4.0 24.7 42.7
C8 95.6 122.8 54.8
C9 112.1 200.0 175.8
C10 202.5 297.7 189.0
C11 218.7 376.7 313.9
F12 199.1 507.6 291.8
F13 342.8 364.7 363.6
F14 133.8 339.8 410.2
H15 -291.6 -462.3 -340.7
H16 -234.6 -311.7 -417.0
H17 -117.4 -428.6 -358.2
H18 -174.1 -177.8 -6.3
H19 49.1 -33.0 -162.8
H20 -60.5 2.2 127.0
H21 160.5 145.9 -28.9
H22 47.1 176.6 259.3
H23 269.9 325.2 109.0

C=CC[C@H](O)[C@@H](O)CC(C)(C)C:

174 zJ higher:
atom x y z
C1 -46.9 95.4 -464.2
C2 -88.6 124.6 -340.9
C3 -60.2 40.5 -220.3
C4 47.9 104.7 -133.8
O5 169.1 115.0 -207.9
C6 79.8 43.6 -3.3
O7 201.4 76.1 48.4
C8 -26.8 26.6 94.3
C9 -20.1 -75.7 209.0
C10 -145.0 -55.0 294.8
C11 -21.4 -218.4 154.4
C12 103.4 -55.6 296.5
H13 -67.3 160.9 -547.6
H14 7.1 3.8 -484.6
H15 -142.7 217.1 -324.0
H16 -25.5 -58.5 -250.8
H17 -151.5 28.1 -161.8
H18 16.0 204.7 -101.6
H19 148.6 153.5 -293.5
H20 101.9 -79.8 -43.6
H21 261.1 95.2 -24.7
H22 -28.0 127.4 136.5
H23 -122.8 11.8 44.0
H24 -145.4 -124.1 379.2
H25 -148.6 46.6 334.3
H26 -235.7 -72.0 236.6
H27 -28.2 -289.7 236.6
H28 69.4 -241.0 98.7
H29 -107.0 -234.6 88.6
H30 195.1 -73.7 241.1
H31 99.6 -123.6 381.8
H32 107.5 46.6 334.7

Relaxed:
atom x y z
C1 -46.9 95.4 -464.2
C2 -88.6 124.6 -340.9
C3 -60.2 40.5 -220.3
C4 47.9 104.7 -133.8
O5 169.1 115.0 -207.9
C6 83.5 23.0 -10.0
O7 201.4 76.1 48.4
C8 -26.8 26.6 94.3
C9 -20.1 -75.7 209.0
C10 -145.0 -55.0 294.8
C11 -21.4 -218.4 154.4
C12 103.4 -55.6 296.5
H13 -67.3 160.9 -547.6
H14 7.1 3.8 -484.6
H15 -142.7 217.1 -324.0
H16 -25.5 -58.5 -250.8
H17 -151.5 28.1 -161.8
H18 16.0 204.7 -101.6
H19 148.6 153.5 -293.5
H20 101.9 -79.8 -43.6
H21 261.1 95.2 -24.7
H22 -28.0 127.4 136.5
H23 -122.8 11.8 44.0
H24 -145.4 -124.1 379.2
H25 -148.6 46.6 334.3
H26 -235.7 -72.0 236.6
H27 -28.2 -289.7 236.6
H28 69.4 -241.0 98.7
H29 -107.0 -234.6 88.6
H30 195.1 -73.7 241.1
H31 99.6 -123.6 381.8
H32 107.5 46.6 334.7

Cc1ccc([C@](N)(O)CS)cc1:

80 zJ higher:
atom x y z
C1 369.2 -1.9 -162.1
C2 232.6 -2.7 -104.8
C3 208.5 -44.7 27.5
C4 77.4 -50.3 71.2
C5 -29.3 -12.3 -7.4
C6 -172.0 -14.7 49.0
N7 -187.9 -136.0 125.6
O8 -261.0 -11.5 -64.4
C9 -190.1 110.0 135.0
S10 -354.1 126.7 202.0
C11 -5.3 27.3 -135.2
C12 123.3 35.5 -189.2
H13 445.4 22.3 -81.1
H14 385.3 73.5 -234.8
H15 402.2 -98.9 -202.6
H16 291.5 -73.1 92.9
H17 57.1 -79.0 172.2
H18 -175.2 -217.5 74.9
H19 -287.9 -134.2 162.0
H20 -344.1 7.7 -28.8
H21 -115.1 109.4 217.9
H22 -175.5 197.0 70.9
H23 -349.0 37.6 299.6
H24 -85.2 53.4 -202.3
H25 141.9 67.2 -287.7

Relaxed:
atom x y z
C1 373.7 -0.1 -159.6
C2 233.3 -2.4 -106.2
C3 207.1 -42.6 24.7
C4 77.0 -48.2 73.2
C5 -30.5 -13.3 -8.5
C6 -171.4 -15.3 47.6
N7 -189.0 -133.3 129.3
O8 -260.8 -9.4 -62.5
C9 -190.4 109.2 135.3
S10 -358.5 126.8 201.7
C11 -5.2 28.1 -138.9
C12 125.3 33.1 -186.7
H13 445.4 23.0 -81.1
H14 384.4 74.1 -238.6
H15 400.7 -97.1 -201.6
H16 289.3 -70.0 89.6
H17 58.3 -80.9 174.5
H18 -171.9 -215.4 72.6
H19 -285.0 -138.3 161.0
H20 -348.5 6.8 -25.7
H21 -118.8 109.3 216.9
H22 -174.1 197.7 74.0
H23 -346.0 37.6 300.5
H24 -87.7 55.5 -202.8
H25 143.3 65.0 -288.6